Distorted molecules, calculated positions (Å) and forces (eV/Å, ±0.009). Atoms in the order of the SMILES, hydrogens last

# CS(=O)(=O)CC(=O)OC(=O)CCCO

Energy above the relaxed shape: 3.98 eV

26
positions, forces
C 2.36 0.62 -1.61 -1.45 -1.80 4.68
S 1.75 -1.07 -1.38 1.46 1.45 2.61
O 0.37 -1.15 -1.39 -4.04 0.54 0.11
O 2.42 -1.91 -2.24 2.50 -2.22 -2.32
C 2.24 -1.53 0.35 4.55 3.13 -2.12
C 1.78 -0.53 1.29 0.00 4.56 3.72
O 2.40 0.32 1.91 -0.22 -2.28 -1.76
O 0.38 -0.54 1.64 0.77 -3.21 -0.11
C -0.38 0.46 1.40 8.33 9.13 -5.60
O 0.21 1.59 0.75 -3.24 -5.93 3.16
C -1.71 0.43 1.67 -4.67 -0.10 0.14
C -2.64 1.09 0.62 -1.52 -3.19 2.14
C -2.47 0.54 -0.81 -3.69 0.42 3.67
O -2.54 -0.80 -0.86 -1.79 -2.17 0.14
H 3.37 0.54 -1.38 1.77 0.15 -0.24
H 2.08 0.79 -2.56 -0.66 1.12 -3.26
H 1.87 1.21 -0.81 0.00 0.01 -0.84
H 1.91 -2.43 0.63 -1.69 -3.68 0.38
H 3.44 -1.58 0.34 -2.74 0.39 0.20
H -1.92 -0.58 1.59 -0.91 -2.12 0.24
H -1.93 0.68 2.69 -0.07 0.43 0.35
H -3.69 0.87 1.06 1.30 0.19 -0.93
H -2.54 2.11 0.68 0.43 2.86 -0.31
H -1.60 0.89 -1.04 4.74 2.03 -2.36
H -3.32 1.01 -1.26 -0.30 0.13 -1.39
H -1.73 -1.26 -1.03 1.14 0.14 -0.30

Bond to hydrogen, length, relaxed length, force on H away from its neighbour:
C1–H15 1.04 1.09 1.66
C1–H16 1.00 1.08 3.46
C1–H17 1.11 1.09 -0.60
C5–H18 1.00 1.09 3.98
C5–H19 1.20 1.08 -2.76
C11–H20 1.03 1.09 2.24
C11–H21 1.07 1.09 0.45
C12–H22 1.16 1.09 -1.57
C12–H23 1.03 1.09 2.87
C13–H24 0.97 1.09 5.57
C13–H25 1.07 1.09 0.88
O14–H26 0.95 0.95 0.96

# CB(C)Cc1ccc(F)cc1

Energy above the relaxed shape: 10.89 eV

23
positions, forces
C -0.54 -2.88 1.56 -1.22 0.89 0.80
B -0.33 -1.65 0.49 -4.24 0.02 4.15
C -1.52 -1.56 -0.57 3.55 7.37 -1.28
C 0.49 -0.46 1.16 0.01 -5.24 -22.96
C 0.69 0.60 0.06 -6.80 4.92 7.75
C -0.14 1.80 0.34 -2.69 1.64 3.97
C -0.39 3.05 -0.26 15.51 -14.03 -5.65
C 0.63 2.84 -1.45 -2.61 3.13 -1.02
F 0.36 4.10 -2.42 1.37 -3.42 1.79
C 1.51 1.71 -1.84 -4.42 7.31 1.29
C 1.49 0.76 -0.91 4.01 -5.94 -3.12
H -1.59 -3.06 2.16 2.44 1.28 -1.48
H 0.30 -2.94 2.22 0.21 0.25 1.03
H -0.48 -3.80 1.10 0.03 -2.30 -1.58
H -2.14 -2.30 -0.44 -2.69 -4.41 -0.52
H -2.39 -0.57 -0.34 3.20 -2.34 -0.69
H -0.89 -1.33 -1.57 -2.42 -0.76 1.55
H 0.42 -0.19 1.93 -3.06 6.83 18.99
H 1.39 -0.82 1.12 5.47 -2.73 0.32
H -0.69 1.92 1.36 0.64 -1.57 -1.35
H -1.03 3.65 -0.22 -9.21 9.21 1.04
H 1.82 1.85 -2.80 1.56 -0.43 -2.08
H 1.90 -0.24 -1.05 1.37 0.31 -0.97

Bond to hydrogen, length, relaxed length, force on H away from its neighbour:
C1–H12 1.22 1.09 -3.01
C1–H13 1.07 1.09 0.79
C1–H14 1.03 1.09 2.76
C3–H15 0.97 1.08 4.99
C3–H16 1.34 1.10 -3.93
C3–H17 1.20 1.10 -2.70
C4–H18 0.82 1.09 20.37
C4–H19 0.97 1.10 6.07
C6–H20 1.17 1.09 -1.65
C7–H21 0.88 1.08 13.05
C10–H22 1.02 1.07 2.38
C11–H23 1.09 1.08 0.36